A distorted molecule: calculated positions (Å), relaxed positions (Å), forces (eV/Å, ±0.009) and work on the way back, half of force times distance (eV); atoms in the order of the SMILES, hydrogens last

# CC#CC=[N+]=[N-]

10
positions, relaxed positions, forces, work
C 0.952 -1.890 0.506 0.954 -1.904 0.516 1.553 0.860 -0.680 -0.008
C 0.204 -0.679 0.228 0.200 -0.686 0.242 2.070 -3.375 0.818 0.013
C -0.405 0.297 0.019 -0.426 0.323 0.013 -2.701 5.114 -1.325 0.099
C -1.137 1.526 -0.273 -1.179 1.490 -0.240 -2.891 -2.900 2.517 0.154
N -0.649 2.504 -0.896 -0.637 2.478 -0.902 1.498 1.555 -1.451 -0.007
N -0.149 3.338 -1.494 -0.164 3.334 -1.480 -0.191 0.037 0.160 0.002
H 1.878 -1.669 1.072 1.863 -1.684 1.072 -0.489 -0.073 -0.304 0.004
H 0.386 -2.563 1.064 0.353 -2.591 1.109 -0.979 -1.075 0.970 0.053
H 1.238 -2.389 -0.420 1.229 -2.408 -0.409 0.030 0.048 0.023 0.000
H -2.227 1.653 0.093 -2.194 1.649 0.081 2.099 -0.190 -0.726 0.039

Sum of the work: 0.351 eV. Energy above the relaxed shape: 0.350 eV